Deprotonation enthalpies, computed (isolated molecules, 298.15 K, machine-learned potential, ±0.6 kcal/mol)

CN(C)CC=Cc1cccc(S)c1

| ion formed | atom | deprotonation enthalpy (kcal/mol) |
| --- | --- | --- |
| CN(C)CC=Cc1cccc([S-])c1 | S | 337.5 |

OCc1ccc2ccc(O)cc2n1

| ion formed | atom | deprotonation enthalpy (kcal/mol) |
| --- | --- | --- |
| [O-]c1ccc2ccc(CO)nc2c1 | O | 336.4 |
| [O-]Cc1ccc2ccc(O)cc2n1 | O | 368.3 |